# Bond strengths (computed, gas phase, 298.15 K, ±0.019 eV)

## NCCSCO

| bond | radicals formed | bond dissociation enthalpy (eV) |
| --- | --- | --- |
| O-H | NCCSC[O] + [H] (hydrogen atom) | 4.624 |
| N-H | [NH]CCSCO + [H] (hydrogen atom) | 4.354 |
| C-H | NC[CH]SCO + [H] (hydrogen atom) | 4.048 |
| C-H | N[CH]CSCO + [H] (hydrogen atom) | 4.003 |
| C-O | [CH2]SCCN + [OH] (hydroxyl radical) | 3.961 |
| C-H | NCCS[CH]O + [H] (hydrogen atom) | 3.898 |
| C-N | [NH2] (amino radical) + [CH2]CSCO | 3.829 |
| C-C | [CH2]N + [CH2]SCO | 3.456 |
| C-S | [CH2]CN + OC[S] | 3.402 |
| C-S | NCC[S] + [CH2]O | 3.254 |

## NCCSCS

| bond | radicals formed | bond dissociation enthalpy (eV) |
| --- | --- | --- |
| N-H | [NH]CCSCS + [H] (hydrogen atom) | 4.400 |
| C-H | NC[CH]SCS + [H] (hydrogen atom) | 4.096 |
| C-H | NCCS[CH]S + [H] (hydrogen atom) | 3.921 |
| C-H | N[CH]CSCS + [H] (hydrogen atom) | 3.890 |
| C-N | [NH2] (amino radical) + [CH2]CSCS | 3.748 |
| S-H | NCCSC[S] + [H] (hydrogen atom) | 3.747 |
| C-C | [CH2]N + [CH2]SCS | 3.323 |
| C-S | [CH2]CN + [S]CS | 3.276 |
| C-S | [CH2]SCCN + [SH] (sulfanyl radical) | 2.925 |
| C-S | NCC[S] + [CH2]S | 2.924 |

## NCSCC(F)(F)F

| bond | radicals formed | bond dissociation enthalpy (eV) |
| --- | --- | --- |
| C-F | NCSC[C](F)F + [F] (fluorine atom) | 5.469 |
| N-H | [NH]CSCC(F)(F)F + [H] (hydrogen atom) | 4.386 |
| C-H | NCS[CH]C(F)(F)F + [H] (hydrogen atom) | 4.058 |
| C-C | [CH2]SCN + F[C](F)F | 3.964 |
| C-H | N[CH]SCC(F)(F)F + [H] (hydrogen atom) | 3.886 |
| C-N | [NH2] (amino radical) + [CH2]SCC(F)(F)F | 3.524 |
| C-S | NC[S] + [CH2]C(F)(F)F | 3.248 |
| C-S | [CH2]N + FC(F)(F)C[S] | 3.002 |

## NCSCC(N)=O

| bond | radicals formed | bond dissociation enthalpy (eV) |
| --- | --- | --- |
| N-H | [NH]C(=O)CSCN + [H] (hydrogen atom) | 4.883 |
| N-H | [NH]CSCC(N)=O + [H] (hydrogen atom) | 4.370 |
| C-N | NCSC[C]=O + [NH2] (amino radical) | 4.337 |
| C-H | N[CH]SCC(N)=O + [H] (hydrogen atom) | 3.865 |
| C-H | NCS[CH]C(N)=O + [H] (hydrogen atom) | 3.844 |
| C-N | [NH2] (amino radical) + [CH2]SCC(N)=O | 3.497 |
| C-C | [CH2]SCN + N[C]=O | 3.485 |
| C-S | NC[S] + [CH2]C(N)=O | 3.097 |
| C-S | [CH2]N + NC(=O)C[S] | 2.983 |